## Acidities of O=C(O)CC1C=C(C(F)(F)F)C1 (computed, gas phase, 298.15 K, from a machine-learned potential, ±0.5 kcal/mol)

ion formed	atom	deprotonation enthalpy (kcal/mol)
O=C([O-])CC1C=C(C(F)(F)F)C1	O	338.0
O=C(O)[CH-]C1C=C(C(F)(F)F)C1	C	358.4